## Heats of reaction, calculated (isolated molecules, 298.15 K, ±0.6 kcal/mol)

reaction: ΔH (kcal/mol); Gibbs energy of reaction (kcal/mol); log10 K
- C#CC#CCC + [H][H] -> C=CC#CCC: -39.1; -30.9; 22.6
- C#CC#CCC + C -> C#CC + C#CCC: 7.8; 6.9; -5.1
- C=CCC(C)(OC)OC + O -> COC(C)(CC(C)O)OC: -11.0; 0.4; -0.3
- C=CCC(C)(OC)OC + Cl -> COC(C)(CCCCl)OC: -14.8; -3.8; 2.8
- FC(F)(F)c1ccc(C2CC2)[nH]1 + ClCl -> FC(F)(F)c1ccc(C2(Cl)CC2)[nH]1 + Cl: -28.5; -27.6; 20.2
- FC(F)(F)c1ccc(C2CC2)[nH]1 + [H][H] -> CC(C)c1ccc(C(F)(F)F)[nH]1: -36.6; -28.6; 20.9